## Geometry and vibrations of C=C[C@@H](N)N/C=C\OC(F)(F)F, C6H9F3N2O (computed, isolated molecules, Å, at the energy minimum)

21
C=C[C@@H](N)N/C=C\OC(F)(F)F
H 0.01 0.72 0.39
O 1.92 -0.29 1.47
C -0.01 -1.28 0.57
H -2.56 1.54 -0.13
C -2.08 1.29 -1.06
H 0.01 -1.03 -2.20
C -2.18 2.09 -2.12
H 1.57 -2.38 1.51
H -2.02 -0.84 -1.02
F 1.93 -0.49 3.69
H -1.72 1.83 -3.06
F 3.54 -1.35 2.57
C -1.31 -0.00 -1.04
H -0.57 -2.17 0.31
C 2.66 -0.34 2.58
F 3.34 0.79 2.68
N -0.50 -0.16 -2.23
H 0.18 0.59 -2.29
C 1.15 -1.44 1.21
H -2.75 3.00 -2.06
N -0.60 -0.07 0.24

Harmonic vibrations (cm^-1): 9, 44, 46, 83, 101, 131, 208, 248, 294, 317, 399, 426, 447, 472, 514, 542, 596, 625, 654, 685, 699, 711, 760, 857, 902, 914, 926, 964, 1024, 1031, 1070, 1126, 1149, 1182, 1207, 1227, 1268, 1271, 1314, 1319, 1353, 1411, 1415, 1454, 1497, 1656, 1697, 1744, 3035, 3157, 3178, 3196, 3253, 3258, 3496, 3555, 3588
Zero-point energy: 99.7 kcal/mol
Entropy at 298.15 K (vibrations below 60 cm^-1 counted as 60): 466.6 J/(mol K)
Rotational constants (GHz): 2.160, 0.347, 0.333